Calculated isomers (isolated molecules, 298.15 K):

C8H14F3NO (±0.2 kcal/mol)

isomer: enthalpy above the lowest of these (kcal/mol)
CC(C)/C=C/N(C)COC(F)(F)F: 0.0
CC(C)/C=C\N(C)COC(F)(F)F: 3.7

C13H17N (±0.6 kcal/mol)

CC(C)(C)CCc1ccc(C#N)cc1: 0.0
N#CCCCCCCc1ccccc1: 4.6
C(/CC1CC1)=N\CCc1ccccc1: 34.6
C(/CCc1ccccc1)=N\CC1CC1: 35.5